**Bond strengths, computed (isolated molecules, 298.15 K, ±0.6 kcal/mol)**

**CS(=O)(=O)C(CC=O)CB(O)O**

bond  radicals formed                                     bond dissociation enthalpy (kcal/mol)
C-S   methyl radical ([CH3]) + O=CCC(CB(O)O)[S](=O)=O     73.7
C-S   C[S](=O)=O + O=CC[CH]CB(O)O                         72.0
C-C   CS(=O)(=O)[CH]CB(O)O + [CH2]C=O                     79.5
C-C   [CH2]C(CB(O)O)S(C)(=O)=O + formyl radical ([CH]=O)  84.8
C-C   CS(=O)(=O)[CH]CC=O + [CH2]B(O)O                     88.5
C-B   [CH2]C(CC=O)S(C)(=O)=O + O[B]O                      105.7
B-O   CS(=O)(=O)C(C[B]O)CC=O + hydroxyl radical ([OH])    153.4
C-H   [CH2]S(=O)(=O)C(CC=O)CB(O)O + hydrogen atom ([H])   108.6
C-H   CS(=O)(=O)[C](CC=O)CB(O)O + hydrogen atom ([H])     93.0
C-H   CS(=O)(=O)C([CH]C=O)CB(O)O + hydrogen atom ([H])    91.7
C-H   CS(=O)(=O)C(C[C]=O)CB(O)O + hydrogen atom ([H])     92.5
C-H   CS(=O)(=O)C([CH]B(O)O)CC=O + hydrogen atom ([H])    97.7
O-H   CS(=O)(=O)C(CC=O)CB([O])O + hydrogen atom ([H])     118.8

**CS(=O)(=O)C(CC=O)COc1ccccc1**

bond  radicals formed                                         bond dissociation enthalpy (kcal/mol)
C-S   methyl radical ([CH3]) + O=CCC(COc1ccccc1)[S](=O)=O     72.8
C-S   C[S](=O)=O + O=CC[CH]COc1ccccc1                         72.9
C-C   CS(=O)(=O)[CH]COc1ccccc1 + [CH2]C=O                     86.4
C-C   [CH2]C(COc1ccccc1)S(C)(=O)=O + formyl radical ([CH]=O)  83.8
C-C   CS(=O)(=O)[CH]CC=O + [CH2]Oc1ccccc1                     89.2
C-O   [CH2]C(CC=O)S(C)(=O)=O + phenoxy radical ([O]c1ccccc1)  67.3
C-O   CS(=O)(=O)C(C[O])CC=O + phenyl radical ([c]1ccccc1)     102.5
C-H   [CH2]S(=O)(=O)C(CC=O)COc1ccccc1 + hydrogen atom ([H])   104.9
C-H   CS(=O)(=O)[C](CC=O)COc1ccccc1 + hydrogen atom ([H])     99.4
C-H   CS(=O)(=O)C([CH]C=O)COc1ccccc1 + hydrogen atom ([H])    93.0
C-H   CS(=O)(=O)C(C[C]=O)COc1ccccc1 + hydrogen atom ([H])     90.8
C-H   CS(=O)(=O)C([CH]Oc1ccccc1)CC=O + hydrogen atom ([H])    96.2
C-H   CS(=O)(=O)C(CC=O)COc1[c]cccc1 + hydrogen atom ([H])     114.5
C-H   CS(=O)(=O)C(CC=O)COc1c[c]ccc1 + hydrogen atom ([H])     112.8
C-H   CS(=O)(=O)C(CC=O)COc1cc[c]cc1 + hydrogen atom ([H])     113.8